Computed bonds broken and formed (isolated molecules, 298.15 K, bond dissociation enthalpies in kJ/mol, ±2 kJ/mol):

OCc1cocc1C1CC1 + OO -> Oc1cocc1C1CC1 + OCO: ΔH -231.7 kJ/mol
  broken: C-C in OCc1cocc1C1CC1 445.6, O-O in OO 209.5
  formed: C-O in Oc1cocc1C1CC1 474.0, C-O in OCO 412.8

O=CN1CCCCC1 + OO -> O=CN1CCC(O)CC1 + O: ΔH -271.7 kJ/mol
  broken: C-H in O=CN1CCCCC1 415.5, O-O in OO 209.5
  formed: C-O in O=CN1CCC(O)CC1 400.3, H-O in O 496.4